# Calculated enthalpies of isomers (gas phase, 298.15 K)

## C8H9NO4 (±1 kJ/mol)

isomer                   enthalpy above the lowest of these (kJ/mol)
C#CCCC(=O)O/N=C/CC(=O)O  0.0
C#CCCC(=O)O/N=C\CC(=O)O  0.9

## C6H11NO2 (±0.8 kJ/mol)

isomer                      enthalpy above the lowest of these (kJ/mol)
C[C@@H]1C[C@H](CN)C(=O)O1   0.0
C[C@@H]1C[C@@H](CN)C(=O)O1  2.9

## C12H20Si (±2 kJ/mol)

isomer                                 enthalpy above the lowest of these (kJ/mol)
C=C(C)[C@H]1C=C[C@H]([Si](C)(C)C)C=C1  0.0
C=CC[C@H]1C=C[C@@H]([Si](C)(C)C)C=C1   13.3
CC#C[C@@H]1C=CCC[C@@H]1[Si](C)(C)C     67.9

## C8H12O2 (±0.8 kJ/mol)

isomer                 enthalpy above the lowest of these (kJ/mol)
C=C(C)/C=C(/C)CC(=O)O  0.0
C=C(C)/C=C(\C)CC(=O)O  2.9

## C12H9N3 (±1 kJ/mol)

isomer                      enthalpy above the lowest of these (kJ/mol)
N#CC/C=C/C=N/c1ccc(C#N)cc1  0.0
N#CC/C=C/C=N\c1ccc(C#N)cc1  7.6
N#CC/C=C\C=N\c1ccc(C#N)cc1  9.1
N#CC/C=C\C=N/c1ccc(C#N)cc1  20.3

## C7H9NO2 (±0.8 kJ/mol)

isomer                      enthalpy above the lowest of these (kJ/mol)
N#C[C@@H]1CC[C@@H](CO)C1=O  0.0
N#C[C@@H]1CC[C@H](CO)C1=O   1.1

## C10H17NO4 (±1 kJ/mol)

isomer                                enthalpy above the lowest of these (kJ/mol)
COC(=O)[C@@H]1CC[C@](C)(COC(N)=O)C1   0.0
COC(=O)[C@@H]1CC[C@@](C)(COC(N)=O)C1  0.6

## C9H14N6O4S (±4 kJ/mol)

isomer                                     enthalpy above the lowest of these (kJ/mol)
Cc1ncc([C@@H](Cn2ncnn2)OCCS(N)(=O)=O)o1    0.0
C[C@@H](c1ncno1)n1c(S(C)(=O)=O)cnc1N(O)CN  123.8